Conformers of NC(=O)[C@H]1CCN[C@@H]1[C@H](O)c1c2ccccc2nc2ocnc12, calculated (gas phase, atoms numbered as in the SMILES, hydrogens last, machine-learned potential, ±0.1 kcal/mol)

{"conformer": "1", "shape": "H24-N1-C2-O3 -166°; N1-C2-C4-C5 162°; N7-C8-C9-O10 -177°; C8-C9-O10-H34 -79°; C8-C9-C11-C12 -93°; hydrogen bond N1-H···O10 2.15 Å; hydrogen bond O10-H···N22 1.99 Å", "energy_above_the_lowest_kcal_per_mol": 0.00}
{"conformer": "2", "shape": "H24-N1-C2-O3 5°; N1-C2-C4-C5 107°; N7-C8-C9-O10 -57°; C8-C9-O10-H34 -89°; C8-C9-C11-C12 -78°; hydrogen bond O10-H···N22 1.99 Å", "energy_above_the_lowest_kcal_per_mol": 0.89}
{"conformer": "3", "shape": "H24-N1-C2-O3 10°; N1-C2-C4-C5 -72°; N7-C8-C9-O10 -54°; C8-C9-O10-H34 -88°; C8-C9-C11-C12 -76°; hydrogen bond N7-H···O10 2.27 Å; hydrogen bond O10-H···N22 1.95 Å", "energy_above_the_lowest_kcal_per_mol": 2.02}
{"conformer": "4", "shape": "H24-N1-C2-O3 4°; N1-C2-C4-C5 -75°; N7-C8-C9-O10 -178°; C8-C9-O10-H34 -68°; C8-C9-C11-C12 -98°; hydrogen bond N1-H···N7 2.09 Å; hydrogen bond O10-H···N22 2.11 Å", "energy_above_the_lowest_kcal_per_mol": 2.76}